Geometry (computed, isolated molecules, Å, at the energy minimum)

C[Si](C)(C)[C@H]1CNC[C@H](OCO[C@@]23CCN[C@@H]2C3)C1, C14H28N2O2Si:

Rotational constants (GHz): 0.568, 0.190, 0.168

47
C[Si](C)(C)[C@H]1CNC[C@H](OCO[C@@]23CCN[C@@H]2C3)C1 C14H28N2O2Si
C -0.6949 2.2145 -4.0447
Si 0.5566 1.3945 -2.9203
C 1.7770 2.6735 -2.3087
C 1.4732 0.0697 -3.8704
C -0.3087 0.6130 -1.4434
C -1.1387 1.6188 -0.6338
N -1.8266 1.0524 0.5242
C -2.6227 -0.1084 0.1665
C -1.8619 -1.1839 -0.6078
O -0.8062 -1.7918 0.1460
C -1.1858 -2.3442 1.3673
O -1.0528 -1.4390 2.4397
C 0.2548 -1.3589 2.9252
C 1.3077 -0.5967 2.1506
C 2.3588 -0.2708 3.2270
N 1.6547 -0.1971 4.5230
C 0.4974 -1.0553 4.3695
C 0.7506 -2.4469 3.8457
C -1.1953 -0.5775 -1.8316
H -1.2039 3.0385 -3.5427
H -1.4552 1.5074 -4.3810
H -0.2068 2.6196 -4.9327
H 2.2926 3.1513 -3.1432
H 1.2837 3.4580 -1.7330
H 2.5339 2.2161 -1.6692
H 2.0566 0.5077 -4.6819
H 2.1617 -0.4742 -3.2213
H 0.7870 -0.6552 -4.3101
H 0.4837 0.2302 -0.7875
H -0.5146 2.4419 -0.2820
H -1.9075 2.0575 -1.2797
H -1.1484 0.7569 1.2155
H -3.0606 -0.5194 1.0754
H -3.4503 0.2202 -0.4703
H -2.5656 -1.9705 -0.9077
H -2.2343 -2.6471 1.3515
H -0.5398 -3.2060 1.5416
H 0.8566 0.3173 1.7588
H 1.7230 -1.1548 1.3124
H 2.8871 0.6602 3.0367
H 3.1031 -1.0638 3.2785
H 1.3161 0.7490 4.6524
H -0.3149 -0.9085 5.0643
H 0.0158 -3.1846 4.1326
H 1.7641 -2.8111 3.7571
H -1.9824 -0.2507 -2.5193
H -0.6177 -1.3517 -2.3392

C[Si](C)(C)[C@H]1CNC[C@H]2CCC[C@H]21, C11H23NSi:

Rotational constants (GHz): 1.107, 0.499, 0.416

36
C[Si](C)(C)[C@H]1CNC[C@H]2CCC[C@H]21 C11H23NSi
C -2.6716 0.9137 1.2084
Si -0.8654 0.8701 1.6932
C -0.5400 -0.6260 2.7711
C -0.4572 2.4052 2.6833
C 0.1878 0.8779 0.1286
C 1.6763 0.6718 0.4026
N 2.4355 0.8211 -0.8360
C 2.0828 -0.2223 -1.7905
C 0.6279 -0.0662 -2.2122
C 0.1349 -1.2712 -3.0105
C -0.2642 -2.3232 -1.9523
C -0.4187 -1.5524 -0.6220
C -0.2973 -0.0618 -0.9856
H -3.3075 0.9954 2.0915
H -2.8849 1.7694 0.5654
H -2.9651 0.0114 0.6701
H -0.8137 -1.5571 2.2756
H 0.5124 -0.6924 3.0521
H -1.1216 -0.5542 3.6923
H -1.0769 2.4639 3.5796
H 0.5857 2.4103 3.0039
H -0.6299 3.3100 2.0986
H 0.0947 1.9001 -0.2632
H 2.0332 1.4185 1.1139
H 1.8392 -0.3175 0.8590
H 3.4258 0.7782 -0.6347
H 2.2363 -1.2311 -1.3723
H 2.7272 -0.1333 -2.6661
H 0.5361 0.8688 -2.7676
H -0.7372 -0.9813 -3.5979
H 0.8851 -1.6462 -3.7080
H 0.4985 -3.0954 -1.8619
H -1.1881 -2.8265 -2.2326
H -1.3670 -1.7678 -0.1299
H 0.3687 -1.8392 0.0758
H -1.2819 0.2794 -1.3220

C[Si](C)(C)[C@H]1CNC[C@@H]2CCC[C@H]21, C11H23NSi:

Rotational constants (GHz): 0.995, 0.580, 0.456

36
C[Si](C)(C)[C@H]1CNC[C@@H]2CCC[C@H]21 C11H23NSi
C -2.2049 0.9159 -2.0390
Si -0.3857 0.6094 -1.7043
C 0.4462 0.2408 -3.3407
C 0.3705 2.1780 -1.0197
C -0.2389 -0.9392 -0.6167
C 1.0978 -1.6724 -0.7973
N 2.1801 -0.9081 -0.1812
C 2.0325 -0.8466 1.2733
C 0.7412 -0.1203 1.5815
C 0.2837 -0.0560 3.0359
C -1.2512 0.1626 2.9503
C -1.6219 -0.0097 1.4590
C -0.4438 -0.7939 0.8923
H -2.3312 1.7536 -2.7274
H -2.7566 1.1487 -1.1276
H -2.6709 0.0402 -2.4943
H 0.0760 -0.6862 -3.7824
H 1.5268 0.1528 -3.2229
H 0.2521 1.0462 -4.0512
H 1.4258 2.0297 -0.7913
H 0.2904 2.9676 -1.7703
H -0.1318 2.5301 -0.1182
H -1.0227 -1.6017 -1.0100
H 1.3324 -1.8090 -1.8525
H 1.0091 -2.6750 -0.3459
H 3.0677 -1.3320 -0.4155
H 2.8935 -0.3242 1.6921
H 1.9917 -1.8512 1.7257
H 0.8287 0.8955 1.1891
H 0.7852 0.7294 3.5997
H 0.5048 -1.0043 3.5304
H -1.5371 1.1473 3.3165
H -1.7762 -0.5686 3.5631
H -1.6806 0.9671 0.9743
H -2.5822 -0.5047 1.3156
H -0.5002 -1.8116 1.3097